## Interaction energies of CO[C@@H](O)CS and fluorobenzene, Fc1ccccc1, S···C (computed, gas phase, molecules kept rigid in the shapes that they have in contact, zero with the same shapes far apart, machine-learned potential, ±0.4 kJ/mol)

{"distance_angstrom": 3.45, "interaction_energy_kj_per_mol": -8}
{"distance_angstrom": 3.65, "interaction_energy_kj_per_mol": -14}
{"distance_angstrom": 3.85, "interaction_energy_kj_per_mol": -15}
{"distance_angstrom": 4.05, "interaction_energy_kj_per_mol": -14}
{"distance_angstrom": 4.25, "interaction_energy_kj_per_mol": -13}
{"distance_angstrom": 4.55, "interaction_energy_kj_per_mol": -10}
{"distance_angstrom": 4.85, "interaction_energy_kj_per_mol": -7}
{"distance_angstrom": 5.35, "interaction_energy_kj_per_mol": -4}
{"distance_angstrom": 5.85, "interaction_energy_kj_per_mol": -2}
{"distance_angstrom": 6.85, "interaction_energy_kj_per_mol": -1}
{"distance_angstrom": 7.85, "interaction_energy_kj_per_mol": 0}
{"distance_angstrom": 9.85, "interaction_energy_kj_per_mol": 0}